# Calculated geometry (isolated molecules, Å, at the energy minimum)

## CN(/C=C\[Si](C)(C)C)Cc1cccs1, C11H19NSSi

Rotational constants (GHz): 1.035, 0.280, 0.262

33
C11H19NSSi
C 0.754 -1.438 -0.102
S -2.915 -0.595 0.657
H 0.033 -1.136 -0.867
H 1.687 -0.903 -0.262
N 0.277 -1.181 1.235
H 1.037 2.058 -2.784
C 0.673 1.404 -1.989
H -0.979 -1.846 2.733
H 3.469 0.299 -0.609
H 0.868 0.377 -2.294
H -4.870 -0.808 -0.784
H -0.377 -3.107 1.663
C -2.013 -2.048 0.861
H 3.850 1.668 0.429
C 0.214 0.115 1.697
H 0.948 -2.504 -0.209
C -4.049 -1.368 -0.369
H 3.806 1.873 -1.323
H 1.918 4.212 -1.099
Si 1.519 1.868 -0.382
C -3.747 -2.685 -0.556
H 0.520 2.098 1.850
H -0.408 1.535 -1.917
H -2.157 -4.068 0.136
H -0.268 0.160 2.670
C -2.573 -3.072 0.149
C 0.681 1.267 1.166
H 1.986 4.072 0.657
H 0.427 4.084 -0.165
C -0.762 -2.087 1.692
C 1.457 3.732 -0.235
C 3.325 1.372 -0.480
H -4.332 -3.349 -1.172

## N#CC/C=C/OCCO, C6H9NO2

Rotational constants (GHz): 5.203, 0.588, 0.548

18
C6H9NO2
H 3.115 -0.747 -0.530
H -3.169 1.380 0.560
H 0.403 -1.085 -1.379
H 1.707 -3.148 -0.882
C -1.235 0.677 -0.052
C 0.652 -1.373 -0.354
H -1.551 -0.164 -0.651
H -2.535 2.183 -0.861
O 0.950 -0.211 0.410
H 2.142 -2.481 0.697
C -0.020 0.725 0.499
C -1.788 2.880 0.946
N -1.399 3.742 1.610
H 0.305 1.563 1.100
C -2.255 1.773 0.111
O 2.977 -1.586 -0.978
H -0.194 -1.904 0.091
C 1.894 -2.226 -0.336

## N#CC/C=C\OCCO, C6H9NO2

Rotational constants (GHz): 2.352, 1.268, 0.885

18
C6H9NO2
C 1.002 -1.102 -0.036
C 1.035 -1.388 -1.338
O -0.079 -0.505 0.507
H 1.822 -1.337 0.633
N -0.859 1.457 -1.949
H -0.966 -1.665 -2.102
C -0.094 -1.030 -2.269
H 1.899 -1.894 -1.737
H -0.137 -0.623 2.569
C -0.526 0.361 -2.104
C 0.099 0.104 1.788
H 1.131 0.440 1.895
H -0.624 2.070 0.083
H 0.210 -1.165 -3.305
H -0.802 1.694 2.869
H -1.850 0.962 1.649
C -0.829 1.292 1.856
O -0.432 2.329 0.992

## CCOCC(=O)OB(O)c1nsnc1/N=N\c1nc(C#CCl)no1, C10H8BClN6O5S

Rotational constants (GHz): 0.223, 0.147, 0.127

32
C10H8BClN6O5S
N 1.543 0.722 -1.666
N 0.943 -0.181 -2.276
C 2.708 -0.977 3.923
Cl 2.669 -1.591 5.431
H -0.362 3.766 0.953
C 2.758 0.002 1.490
N 0.461 -3.648 -1.306
C 0.023 -2.410 -1.527
S 2.063 -3.666 -1.544
O -1.683 2.001 -0.555
C 1.100 -1.541 -1.870
C -2.915 1.390 -0.763
C -0.008 2.738 0.951
H -0.821 0.744 0.844
N 1.770 -0.255 0.564
B -1.475 -2.021 -1.304
C 2.742 -0.521 2.809
H 0.488 2.535 1.899
H -1.943 1.958 1.491
O -1.690 -0.644 -1.147
N 3.726 0.778 1.062
O 3.342 1.075 -0.246
N 2.290 -2.100 -1.927
C 2.206 0.418 -0.452
C -1.157 1.781 0.749
H -3.292 -2.538 -1.088
C -2.905 -0.122 -0.896
H -3.314 1.773 -1.704
O -2.430 -2.950 -1.253
H -3.636 1.624 0.026
H 0.716 2.633 0.144
O -3.917 -0.774 -0.813